Computed isomers (gas phase, 298.15 K)

C9H16N4O5S (±0.3 kcal/mol)

isomer,enthalpy above the lowest of these (kcal/mol)
CN[C@H]1OCN[C@@H](OCc2cnon2)[C@@H]1S(C)(=O)=O,2.1
CN[C@H]1OCN[C@@H](OCc2cnon2)[C@H]1S(C)(=O)=O,2.0
CN[C@H]1OCN[C@H](OCc2cnon2)[C@H]1S(C)(=O)=O,0.7
CN[C@H]1OCN[C@H](OCc2cnon2)[C@@H]1S(C)(=O)=O,0.0

C12H14O4 (±0.3 kcal/mol)

isomer,enthalpy above the lowest of these (kcal/mol)
COC[C@H]1C(=O)OC[C@H]1Oc1ccccc1,1.7
COC[C@H]1C(=O)OC[C@@H]1Oc1ccccc1,0.0

C10H22N2S (±0.6 kcal/mol)

isomer,enthalpy above the lowest of these (kcal/mol)
C[C@H]1CC[C@H](SCN)C[C@@H]1N(C)C,12.8
CN[C@]1(SC)CCCC[C@]1(C)CN,11.4
CC(C)(C)[C@H]1N[C@](C)(CN)CCS1,0.0